Electron affinities of radicals, computed (gas phase, 298.15 K, ±0.6 kcal/mol)

| radical | anion | electron affinity (kcal/mol) |
| --- | --- | --- |
| [CH2]S(=O)(=O)Cc1cccc(C=[N+]=[N-])c1 | [CH2-]S(=O)(=O)Cc1cccc(C=[N+]=[N-])c1 | 56.7 |
| CS(=O)(=O)[CH]c1cccc(C=[N+]=[N-])c1 | CS(=O)(=O)[CH-]c1cccc(C=[N+]=[N-])c1 | 56.8 |
| [CH2]S(=O)(=O)Cc1cccc(OO)c1 | [CH2-]S(=O)(=O)Cc1cccc(OO)c1 | 57.3 |
| CS(=O)(=O)[CH]c1cccc(OO)c1 | CS(=O)(=O)[CH-]c1cccc(OO)c1 | 56.2 |
| CS(=O)(=O)Cc1cccc(O[O])c1 | CS(=O)(=O)Cc1cccc(O[O-])c1 | 56.3 |
| [CH2]S(=O)(=O)Cc1cccc(OS(=O)(=O)O)c1 | [CH2-]S(=O)(=O)Cc1cccc(OS(=O)(=O)O)c1 | 72.4 |
| CS(=O)(=O)[CH]c1cccc(OS(=O)(=O)O)c1 | CS(=O)(=O)[CH-]c1cccc(OS(=O)(=O)O)c1 | 69.6 |
| CS(=O)(=O)Cc1cccc(OS([O])(=O)=O)c1 | CS(=O)(=O)Cc1cccc(OS(=O)(=O)[O-])c1 | 126.1 |
| [CH2]S(=O)(=O)Oc1cccc(C[N+](=O)[O-])c1 | [CH2-]S(=O)(=O)Oc1cccc(C[N+](=O)[O-])c1 | 68.2 |